**Effects of one substituent, computed (gas phase, 298.15 K, machine-learned potential, ±1.9 kJ/mol)**

**Bond dissociation enthalpy**

| substituent | molecule | product | bond dissociation enthalpy (kJ/mol) |
| --- | --- | --- | --- |
| cyano | N#CCNCCN | N#C[CH]NCCN + [H] | 339.0 |
| phenyl | NCCNCc1ccccc1 | NCCN[CH]c1ccccc1 + [H] | 339.3 |
| tert-butyl | CC(C)(C)CNCCN | CC(C)(C)[CH]NCCN + [H] | 386.3 |
| benzyl | NCCNCCc1ccccc1 | NCCN[CH]Cc1ccccc1 + [H] | 383.8 |
| nitro | NCCNC[N+](=O)[O-] | NCCN[CH][N+](=O)[O-] + [H] | 347.8 |

| substituent | molecule | product | bond dissociation enthalpy (kJ/mol) |
| --- | --- | --- | --- |
| phenyl | O=C(O)C1CCN(c2ccccc2)CC1 | O=C(O)C1C[CH]N(c2ccccc2)CC1 + [H] | 389.9 |
| methylthio | CSN1CCC(C(=O)O)CC1 | CSN1[CH]CC(C(=O)O)CC1 + [H] | 388.0 |
| benzyl | O=C(O)C1CCN(Cc2ccccc2)CC1 | O=C(O)C1C[CH]N(Cc2ccccc2)CC1 + [H] | 386.2 |
| acetamido | CC(=O)NN1CCC(C(=O)O)CC1 | CC(=O)NN1[CH]CC(C(=O)O)CC1 + [H] | 392.8 |
| ethynyl | C#CN1CCC(C(=O)O)CC1 | C#CN1[CH]CC(C(=O)O)CC1 + [H] | 391.4 |

**Proton affinity**

| substituent | molecule | product | proton affinity (kJ/mol) |
| --- | --- | --- | --- |
| isopropenyl | C=C(C)CC(N)C#N | C=C(C)CC([NH3+])C#N | 868.0 |
| ethynyl | C#CCC(N)C#N | C#CCC([NH3+])C#N | 850.4 |
| cyclopropyl | N#CC(N)CC1CC1 | N#CC([NH3+])CC1CC1 | 866.3 |
| allyl | C=CCCC(N)C#N | C=CCCC([NH3+])C#N | 873.5 |
| trifluoromethyl | N#CC(N)CC(F)(F)F | N#CC([NH3+])CC(F)(F)F | 826.9 |